Computed enthalpies of isomers (isolated molecules, 298.15 K, machine-learned potential, ±0.011 eV)

C15H25N5

isomer	relative enthalpy (eV)
C[C@H](C/N=N/[C@H]1C[C@@H]2CCCCC[C@@H]2C1)n1cncn1	0.000
C[C@H](C/N=N/C1C[C@@H]2CCCCC[C@H]2C1)n1cncn1	0.035

C8H16N2

isomer	relative enthalpy (eV)
C1CNN[C@H]2CCC[C@H]2C1	0.000
C1CNN[C@H]2CCC[C@@H]2C1	0.123